Computed bond dissociation enthalpies of C=CCNC=CC1CO1 (gas phase, 298.15 K, ±0.5 kcal/mol):

bond  radicals formed                          bond dissociation enthalpy (kcal/mol)
C-N   [CH2]C=C (allyl radical) + [NH]C=CC1CO1  56.1
C-H   C=C[CH]NC=CC1CO1 + [H] (hydrogen atom)   78.1
N-H   C=CC[N]C=CC1CO1 + [H] (hydrogen atom)    84.8
C-C   [CH]=C (vinyl radical) + [CH2]NC=CC1CO1  90.7
C-H   C=CCNC=C[C]1CO1 + [H] (hydrogen atom)    92.1
C-N   C=CC[NH] + [CH]=CC1CO1                   101.5
C-H   C=CCNC=CC1[CH]O1 + [H] (hydrogen atom)   104.6
C-H   C=CCN[C]=CC1CO1 + [H] (hydrogen atom)    107.3
C-H   C=[C]CNC=CC1CO1 + [H] (hydrogen atom)    107.8
C-C   [CH]=CNCC=C + [CH]1CO1                   109.2
C-H   [CH]=CCNC=CC1CO1 + [H] (hydrogen atom)   111.5
C-H   C=CCNC=[C]C1CO1 + [H] (hydrogen atom)    111.6